**Calculated bond lengths and angles (isolated molecules, atoms numbered as in the SMILES, hydrogens last)**

C=C/C=C(\C(=O)CO)[S@@](C)=O

bond     length (Å)
C1=C2    1.340
C2-C3    1.449
C3=C4    1.346
C4-C5    1.479
C5=O6    1.217
C5-C7    1.516
C7-O8    1.394
C4-S9    1.800
S9-C10   1.801
S9=O11   1.478
C1-H12   1.082
C1-H13   1.080
C2-H14   1.080
C3-H15   1.087
C7-H16   1.096
C7-H17   1.095
O8-H18   0.967
C10-H19  1.088
C10-H20  1.089
C10-H21  1.087

angle       value (degrees)
C1-C2-C3    120.7
C2-C3-C4    126.8
C3-C4-C5    125.5
C3-C4-S9    116.2
C5-C4-S9    118.1
C4-C5-O6    122.8
C4-C5-C7    118.3
O6-C5-C7    118.9
C5-C7-O8    111.0
C4-S9-C10   95.9
C4-S9-O11   106.8
C10-S9-O11  106.0

C=C/C=C(\C(=O)CO)[N+](=O)[O-]

bond    length (Å)
C1=C2   1.341
C2-C3   1.445
C3=C4   1.347
C4-C5   1.489
C5=O6   1.216
C5-C7   1.518
C7-O8   1.399
C4-N9   1.469
N9=O10  1.225
N9-O11  1.220
C1-H12  1.082
C1-H13  1.080
C2-H14  1.078
C3-H15  1.084
C7-H16  1.091
C7-H17  1.092
O8-H18  0.965

angle       value (degrees)
C1-C2-C3    119.7
C2-C3-C4    127.8
C3-C4-C5    126.1
C3-C4-N9    116.0
C5-C4-N9    117.9
C4-C5-O6    119.5
C4-C5-C7    121.9
O6-C5-C7    118.5
C5-C7-O8    110.0
C4-N9-O10   116.3
C4-N9-O11   118.9
O10-N9-O11  124.8